A distorted molecule: calculated forces (eV/Å, ±0.009) and positions (Å); atoms in the order of the SMILES, hydrogens last

## CC/C=N\OC(=O)CBr

Energy above the relaxed shape: 3.586 eV

atom	Fx (eV/Å)	Fy (eV/Å)	Fz (eV/Å)	x (Å)	y (Å)	z (Å)
C1	-2.011	-4.859	1.106	-1.341	-1.460	-1.671
C2	6.269	-4.058	3.036	-1.382	0.008	-1.401
C3	1.590	0.315	-1.178	0.027	0.507	-1.225
N4	-1.297	0.166	-0.267	0.791	0.446	-0.187
O5	-0.876	-1.094	1.607	-0.027	-0.118	0.842
C6	9.700	8.908	-14.692	0.435	0.019	2.157
O7	-6.469	-6.448	13.164	0.117	-0.343	3.103
C8	-1.996	-3.630	2.852	1.887	1.083	2.167
Br9	-0.536	1.794	0.158	1.442	2.854	2.010
H10	-0.607	0.969	-1.526	-0.909	-2.034	-0.760
H11	0.253	1.154	0.437	-0.856	-1.904	-2.567
H12	2.332	1.793	0.632	-2.441	-1.997	-1.819
H13	-2.740	0.713	3.416	-1.744	0.200	-0.499
H14	-3.827	4.401	-6.480	-1.746	0.410	-2.152
H15	-0.282	-0.384	0.737	0.552	0.943	-2.104
H16	-0.774	0.948	-1.408	2.352	0.771	3.172
H17	1.268	-0.688	-1.595	2.536	0.875	1.396

Bond to hydrogen, length, relaxed length, force on H away from its neighbour:
C1–H10 1.160 1.088 -1.904
C1–H11 1.111 1.088 -0.703
C1–H12 1.233 1.089 -2.937
C2–H13 0.991 1.088 4.249
C2–H14 0.926 1.088 8.667
C3–H15 1.113 1.084 -0.866
C8–H16 1.150 1.081 -1.800
C8–H17 1.029 1.082 2.134